## Calculated conformers of C[C@@H]1C=C[C@H](C2CC2)C=C1 (isolated molecules, atoms numbered as in the SMILES, hydrogens last, from a machine-learned potential, ±0.1 kcal/mol)

conformer: shape | ΔE (kcal/mol)
1: C4-C5-C6-C7 83° | 0.00
2: C4-C5-C6-C7 -46° | 1.12